**Calculated conformers (isolated molecules, atoms numbered as in the SMILES, hydrogens last, ±0.1 kcal/mol)**

**O=C(O)N1CC[C@H]2[C@@H](N[C@@H]3CN3)CN[C@H]21**

conformer,shape,ΔE (kcal/mol)
1,O1-C2-O3-H16 1°; O1-C2-N4-C5 172°; C7-C8-N9-C10 -72°; C8-N9-C10-C11 148°,0.00
2,O1-C2-O3-H16 -1°; O1-C2-N4-C5 -170°; C7-C8-N9-C10 -163°; C8-N9-C10-C11 161°,0.29
3,O1-C2-O3-H16 1°; O1-C2-N4-C5 -9°; C7-C8-N9-C10 -79°; C8-N9-C10-C11 157°,1.46
4,O1-C2-O3-H16 -166°; O1-C2-N4-C5 -2°; C7-C8-N9-C10 -170°; C8-N9-C10-C11 157°; hydrogen bond O3-H···N14 1.88 Å,3.10

**O=C(O)N1CC[C@H]2O[C@H]3CNC[C@H]3[C@@H]2C1**

conformer,shape,ΔE (kcal/mol)
1,O1-C2-O3-H16 -1°; O1-C2-N4-C5 -169°,0.00
2,O1-C2-O3-H16 -1°; O1-C2-N4-C5 -170°,2.69
3,O1-C2-O3-H16 0°; O1-C2-N4-C5 2°,3.06
4,O1-C2-O3-H16 0°; O1-C2-N4-C5 5°,4.01
5,O1-C2-O3-H16 0°; O1-C2-N4-C5 -176°,4.10

**O=C(O)N1CC[C@H]2O[C@H]3CNC[C@@H]3[C@@H]2C1**

conformer,shape,ΔE (kcal/mol)
1,O1-C2-O3-H16 0°; O1-C2-N4-C5 179°,0.00
2,O1-C2-O3-H16 0°; O1-C2-N4-C5 -4°,0.01
3,O1-C2-O3-H16 0°; O1-C2-N4-C5 -5°,0.41
4,O1-C2-O3-H16 0°; O1-C2-N4-C5 3°,1.39
5,O1-C2-O3-H16 0°; O1-C2-N4-C5 180°,1.49

**O=C(O)N1CCC[C@]1(CCC[C@@H]1NCCCCS1)C(F)(F)F**

conformer,shape,ΔE (kcal/mol)
1,O1-C2-O3-H23 1°; O1-C2-N4-C5 3°; C7-C8-C9-C10 65°; C8-C9-C10-C11 -178°; C9-C10-C11-C12 -177°,0.00
2,O1-C2-O3-H23 0°; O1-C2-N4-C5 -1°; C7-C8-C9-C10 -57°; C8-C9-C10-C11 173°; C9-C10-C11-C12 179°,0.54
3,O1-C2-O3-H23 2°; O1-C2-N4-C5 2°; C7-C8-C9-C10 55°; C8-C9-C10-C11 74°; C9-C10-C11-C12 168°,1.23
4,O1-C2-O3-H23 -1°; O1-C2-N4-C5 179°; C7-C8-C9-C10 -56°; C8-C9-C10-C11 175°; C9-C10-C11-C12 176°,1.63
5,O1-C2-O3-H23 0°; O1-C2-N4-C5 -178°; C7-C8-C9-C10 -69°; C8-C9-C10-C11 173°; C9-C10-C11-C12 -175°,1.64